# Bond dissociation enthalpies (calculated, isolated molecules, 298.15 K, ±0.019 eV)

## CC(=O)N=CCC#N

{"bond": "C-C", "radicals_formed": "methyl radical, [CH3] + N#CCC=N[C]=O", "bond_dissociation_enthalpy_ev": 3.187}
{"bond": "C-N", "radicals_formed": "acetyl radical, C[C]=O + [N]=CCC#N", "bond_dissociation_enthalpy_ev": 3.344}
{"bond": "C-C", "radicals_formed": "[CH]=NC(C)=O + [CH2]C#N", "bond_dissociation_enthalpy_ev": 3.567}
{"bond": "C-C", "radicals_formed": "[CH2]C=NC(C)=O + [C]#N", "bond_dissociation_enthalpy_ev": 4.606}
{"bond": "C-H", "radicals_formed": "[CH2]C(=O)N=CCC#N + hydrogen atom, [H]", "bond_dissociation_enthalpy_ev": 4.204}
{"bond": "C-H", "radicals_formed": "CC(=O)N=[C]CC#N + hydrogen atom, [H]", "bond_dissociation_enthalpy_ev": 4.302}
{"bond": "C-H", "radicals_formed": "CC(=O)N=C[CH]C#N + hydrogen atom, [H]", "bond_dissociation_enthalpy_ev": 3.721}

## CC(=O)N=CCCO

{"bond": "C-C", "radicals_formed": "methyl radical, [CH3] + O=[C]N=CCCO", "bond_dissociation_enthalpy_ev": 3.301}
{"bond": "C-N", "radicals_formed": "acetyl radical, C[C]=O + [N]=CCCO", "bond_dissociation_enthalpy_ev": 3.349}
{"bond": "C-C", "radicals_formed": "[CH]=NC(C)=O + [CH2]CO", "bond_dissociation_enthalpy_ev": 4.100}
{"bond": "C-C", "radicals_formed": "[CH2]C=NC(C)=O + [CH2]O", "bond_dissociation_enthalpy_ev": 3.367}
{"bond": "C-O", "radicals_formed": "[CH2]CC=NC(C)=O + hydroxyl radical, [OH]", "bond_dissociation_enthalpy_ev": 4.182}
{"bond": "C-H", "radicals_formed": "[CH2]C(=O)N=CCCO + hydrogen atom, [H]", "bond_dissociation_enthalpy_ev": 4.203}
{"bond": "C-H", "radicals_formed": "CC(=O)N=[C]CCO + hydrogen atom, [H]", "bond_dissociation_enthalpy_ev": 4.264}
{"bond": "C-H", "radicals_formed": "CC(=O)N=C[CH]CO + hydrogen atom, [H]", "bond_dissociation_enthalpy_ev": 3.841}
{"bond": "C-H", "radicals_formed": "CC(=O)N=CC[CH]O + hydrogen atom, [H]", "bond_dissociation_enthalpy_ev": 4.020}
{"bond": "O-H", "radicals_formed": "CC(=O)N=CCC[O] + hydrogen atom, [H]", "bond_dissociation_enthalpy_ev": 4.660}

## CC(=O)N=CCCl

{"bond": "C-C", "radicals_formed": "methyl radical, [CH3] + O=[C]N=CCCl", "bond_dissociation_enthalpy_ev": 3.111}
{"bond": "C-N", "radicals_formed": "acetyl radical, C[C]=O + [N]=CCCl", "bond_dissociation_enthalpy_ev": 3.334}
{"bond": "C-C", "radicals_formed": "[CH]=NC(C)=O + [CH2]Cl", "bond_dissociation_enthalpy_ev": 3.827}
{"bond": "C-Cl", "radicals_formed": "[CH2]C=NC(C)=O + chlorine atom, [Cl]", "bond_dissociation_enthalpy_ev": 3.066}
{"bond": "C-H", "radicals_formed": "[CH2]C(=O)N=CCCl + hydrogen atom, [H]", "bond_dissociation_enthalpy_ev": 4.204}
{"bond": "C-H", "radicals_formed": "CC(=O)N=[C]CCl + hydrogen atom, [H]", "bond_dissociation_enthalpy_ev": 4.328}
{"bond": "C-H", "radicals_formed": "CC(=O)N=C[CH]Cl + hydrogen atom, [H]", "bond_dissociation_enthalpy_ev": 3.716}

## CC(=O)N=CCN

{"bond": "C-C", "radicals_formed": "methyl radical, [CH3] + NCC=N[C]=O", "bond_dissociation_enthalpy_ev": 3.238}
{"bond": "C-N", "radicals_formed": "acetyl radical, C[C]=O + [N]=CCN", "bond_dissociation_enthalpy_ev": 3.330}
{"bond": "C-C", "radicals_formed": "[CH]=NC(C)=O + [CH2]N", "bond_dissociation_enthalpy_ev": 3.698}
{"bond": "C-N", "radicals_formed": "[CH2]C=NC(C)=O + amino radical, [NH2]", "bond_dissociation_enthalpy_ev": 3.245}
{"bond": "C-H", "radicals_formed": "[CH2]C(=O)N=CCN + hydrogen atom, [H]", "bond_dissociation_enthalpy_ev": 4.203}
{"bond": "C-H", "radicals_formed": "CC(=O)N=[C]CN + hydrogen atom, [H]", "bond_dissociation_enthalpy_ev": 4.237}
{"bond": "C-H", "radicals_formed": "CC(=O)N=C[CH]N + hydrogen atom, [H]", "bond_dissociation_enthalpy_ev": 3.109}
{"bond": "N-H", "radicals_formed": "CC(=O)N=CC[NH] + hydrogen atom, [H]", "bond_dissociation_enthalpy_ev": 4.370}

## CC(=O)N=CCO

{"bond": "C-C", "radicals_formed": "methyl radical, [CH3] + O=[C]N=CCO", "bond_dissociation_enthalpy_ev": 3.243}
{"bond": "C-N", "radicals_formed": "acetyl radical, C[C]=O + [N]=CCO", "bond_dissociation_enthalpy_ev": 3.425}
{"bond": "C-C", "radicals_formed": "[CH]=NC(C)=O + [CH2]O", "bond_dissociation_enthalpy_ev": 3.908}
{"bond": "C-O", "radicals_formed": "[CH2]C=NC(C)=O + hydroxyl radical, [OH]", "bond_dissociation_enthalpy_ev": 3.639}
{"bond": "C-H", "radicals_formed": "[CH2]C(=O)N=CCO + hydrogen atom, [H]", "bond_dissociation_enthalpy_ev": 4.198}
{"bond": "C-H", "radicals_formed": "CC(=O)N=[C]CO + hydrogen atom, [H]", "bond_dissociation_enthalpy_ev": 4.331}
{"bond": "C-H", "radicals_formed": "CC(=O)N=C[CH]O + hydrogen atom, [H]", "bond_dissociation_enthalpy_ev": 3.302}
{"bond": "O-H", "radicals_formed": "CC(=O)N=CC[O] + hydrogen atom, [H]", "bond_dissociation_enthalpy_ev": 4.715}

## CC(=O)N=CCl

{"bond": "C-C", "radicals_formed": "methyl radical, [CH3] + O=[C]N=CCl", "bond_dissociation_enthalpy_ev": 3.253}
{"bond": "C-N", "radicals_formed": "acetyl radical, C[C]=O + [N]=CCl", "bond_dissociation_enthalpy_ev": 3.455}
{"bond": "C-Cl", "radicals_formed": "[CH]=NC(C)=O + chlorine atom, [Cl]", "bond_dissociation_enthalpy_ev": 3.745}
{"bond": "C-H", "radicals_formed": "[CH2]C(=O)N=CCl + hydrogen atom, [H]", "bond_dissociation_enthalpy_ev": 4.238}
{"bond": "C-H", "radicals_formed": "CC(=O)N=[C]Cl + hydrogen atom, [H]", "bond_dissociation_enthalpy_ev": 4.415}